Conformers of C/N=C\C=C/C(=O)O (calculated, isolated molecules, atoms numbered as in the SMILES, hydrogens last, from a machine-learned potential, ±0.4 kJ/mol)

{"conformer": "1", "shape": "N2-C3-C4-C5 -180°; C4-C5-C6-O7 1°; C5-C6-O8-H15 -180°", "relative_energy_kj_per_mol": 0.00}
{"conformer": "2", "shape": "N2-C3-C4-C5 -177°; C4-C5-C6-O7 -179°; C5-C6-O8-H15 180°", "relative_energy_kj_per_mol": 4.31}
{"conformer": "3", "shape": "N2-C3-C4-C5 -66°; C4-C5-C6-O7 169°; C5-C6-O8-H15 -179°", "relative_energy_kj_per_mol": 13.32}

15
C/N=C\C=C/C(=O)O conformer 1, 0.00 kJ/mol
C 1.5116 0.5494 2.3395
N 1.5209 1.1939 1.0319
C 0.7375 0.7659 0.1153
C -0.2071 -0.3478 0.2542
C -1.0382 -0.8181 -0.6917
C -1.1579 -0.2966 -2.0708
O -0.5382 0.6073 -2.5711
O -2.0974 -0.9904 -2.7491
H 2.2497 1.0370 2.9684
H 0.5384 0.6391 2.8253
H 1.7678 -0.5094 2.2717
H 0.7727 1.2671 -0.8426
H -0.2430 -0.8430 1.2153
H -1.6903 -1.6482 -0.4619
H -2.1265 -0.6063 -3.6344

15
C/N=C\C=C/C(=O)O conformer 2, 4.31 kJ/mol
C -1.8202 1.7871 -1.0527
N -1.6369 0.3523 -1.2318
C -0.7080 -0.2485 -0.5894
C 0.2195 0.3837 0.3548
C 1.2464 -0.1760 1.0189
C 1.7475 -1.5659 0.9884
O 2.6850 -1.9249 1.6566
O 1.0915 -2.4055 0.1635
H -2.6205 2.1163 -1.7078
H -2.1009 2.0288 -0.0258
H -0.9191 2.3485 -1.3053
H -0.6086 -1.3114 -0.7581
H 0.0574 1.4360 0.5473
H 1.8316 0.4381 1.6883
H 1.5353 -3.2586 0.2533

15
C/N=C\C=C/C(=O)O conformer 3, 13.32 kJ/mol
C -0.9868 1.6016 0.4062
N -1.0508 1.2173 -0.9896
C -0.8782 0.0058 -1.3290
C -0.6770 -1.1912 -0.4738
C 0.3414 -1.5126 0.3325
C 1.5707 -0.7352 0.5911
O 2.3424 -1.0098 1.4764
O 1.7703 0.2931 -0.2529
H -1.8692 2.1964 0.6340
H -0.9196 0.7698 1.1104
H -0.1185 2.2450 0.5377
H -0.9650 -0.2165 -2.3915
H -1.4744 -1.9237 -0.5567
H 0.3121 -2.4403 0.8854
H 2.6026 0.7001 0.0196